Boat cut from silicon, H32Si23, heated, 1.5 ps at each temperature, calculated:

temperature (K),bonds left from before heating,pieces,outcome
300,100%,1,holds its shape
700,100%,1,holds its shape
1100,100%,1,holds its shape
1600,100%,1,holds its shape
2200,100%,1,bends but holds


Boat cut from silver, Ag24:

Root-mean-square spreads of the atoms along three axes (Å): as cut 3.6 × 2.8 × 1.3, relaxed 2.6 × 1.9 × 1.5

Energy released: 10.2 eV, error not measured

As cut (Å):
Ag -6.08 -0.01 2.05
Ag -4.08 -2.02 2.02
Ag -4.03 -0.01 0.02
Ag -4.06 2.05 2.05
Ag -2.02 -2.03 0.00
Ag -2.02 0.00 2.00
Ag -0.01 -2.06 2.02
Ag -0.02 -2.03 6.07
Ag -0.02 -2.06 10.13
Ag -0.01 0.01 -0.02
Ag 0.00 -0.04 4.07
Ag -0.02 0.00 8.11
Ag 0.01 2.02 2.03
Ag 2.06 -2.00 -0.03
Ag 2.03 -2.04 8.12
Ag 2.03 -0.03 2.05
Ag 2.02 0.02 10.13
Ag 4.05 -2.03 2.06
Ag 4.07 -2.02 6.08
Ag 4.04 -0.04 0.02
Ag 4.08 0.02 8.12
Ag 4.04 2.02 2.02
Ag 6.08 0.01 2.02
Ag 6.08 0.01 6.05

Relaxed (Å):
Ag -2.79 -0.89 4.76
Ag -2.03 -2.86 2.81
Ag -1.79 0.52 1.18
Ag -1.56 1.73 3.89
Ag -0.54 -2.00 0.71
Ag -0.46 -0.64 3.22
Ag 0.88 -3.05 2.81
Ag -0.71 -2.75 5.21
Ag -2.08 -1.59 7.39
Ag 0.71 0.22 -0.09
Ag 1.27 1.49 4.43
Ag -0.54 0.13 5.98
Ag 0.39 2.06 1.94
Ag 2.25 -2.18 0.41
Ag 0.70 -1.97 7.42
Ag 2.13 -0.29 2.33
Ag -0.21 0.27 8.67
Ag 3.59 -2.45 3.02
Ag 1.74 -1.44 4.90
Ag 3.40 0.51 -0.01
Ag 2.06 0.46 6.94
Ag 3.13 2.18 2.44
Ag 4.89 -0.09 2.16
Ag 3.77 0.36 4.65


Skateboard cut from copper, Cu54:

Root-mean-square spreads of the atoms along three axes (Å): as cut 5.5 × 4.2 × 1.4, relaxed 2.9 × 2.6 × 1.7

Energy released: 31.7 eV, error not measured

As cut (Å):
Cu -8.99 -1.80 0.02
Cu -9.00 1.77 0.04
Cu -7.17 -7.22 -3.62
Cu -7.17 -5.40 -1.78
Cu -7.17 -3.59 -3.62
Cu -7.18 -3.60 0.02
Cu -7.18 -1.77 -1.77
Cu -7.16 -0.03 -0.00
Cu -7.16 1.80 -1.75
Cu -7.17 3.59 -3.59
Cu -7.19 3.55 -0.00
Cu -7.18 5.36 -1.81
Cu -7.18 7.15 -3.63
Cu -5.41 -7.20 -1.79
Cu -5.41 -5.38 -3.59
Cu -5.42 -5.37 0.02
Cu -5.41 -3.60 -1.78
Cu -5.43 -1.78 0.05
Cu -5.39 1.80 0.01
Cu -5.45 3.59 -1.79
Cu -5.36 5.40 -3.60
Cu -5.35 5.37 0.01
Cu -5.38 7.20 -1.79
Cu -3.59 0.01 0.02
Cu -1.83 -1.78 -0.01
Cu -1.78 1.80 0.01
Cu -0.00 -0.01 0.03
Cu 1.76 -1.76 0.02
Cu 1.80 1.82 0.00
Cu 3.55 -7.20 -3.62
Cu 3.58 -5.36 -1.81
Cu 3.60 -3.59 -3.60
Cu 3.60 -3.60 -0.03
Cu 3.56 -1.81 -1.76
Cu 3.63 0.00 -0.01
Cu 3.60 1.78 -1.82
Cu 3.60 3.59 -3.59
Cu 3.61 3.56 0.03
Cu 3.62 5.38 -1.80
Cu 5.39 -7.19 -1.77
Cu 5.40 -5.36 -3.62
Cu 5.34 -5.37 -0.04
Cu 5.37 -3.61 -1.80
Cu 5.39 -1.77 -3.58
Cu 5.41 -1.80 -0.03
Cu 5.34 1.79 -3.58
Cu 5.38 1.81 -0.04
Cu 5.43 3.56 -1.80
Cu 5.39 5.41 -3.60
Cu 5.41 5.38 -0.01
Cu 5.39 7.17 -1.82
Cu 7.21 -5.39 -1.80
Cu 7.19 -0.00 0.02
Cu 7.18 5.37 -1.79

Relaxed (Å):
Cu -6.44 0.66 -0.48
Cu -5.13 1.92 -2.19
Cu -3.40 -4.40 -3.29
Cu -4.07 -2.75 -1.69
Cu -3.93 -1.86 -3.95
Cu -5.38 -1.61 0.04
Cu -5.22 -0.57 -2.22
Cu -4.10 0.50 -0.24
Cu -3.84 0.67 -3.91
Cu -1.66 1.81 -4.45
Cu -5.08 2.71 0.06
Cu -2.69 1.77 -2.00
Cu -3.59 3.18 -3.68
Cu -2.10 -4.16 -1.17
Cu -1.80 -2.68 -3.14
Cu -3.97 -3.75 0.50
Cu -2.73 -0.68 -2.12
Cu -2.98 -1.61 0.30
Cu -1.63 0.38 -0.25
Cu -0.55 0.72 -2.49
Cu -1.27 3.63 -2.82
Cu -2.76 2.34 0.67
Cu -3.29 3.88 -1.24
Cu -1.79 -0.64 -4.39
Cu -0.84 -2.02 -0.89
Cu -0.75 2.63 -0.66
Cu -0.63 1.51 1.62
Cu -1.53 -3.36 1.12
Cu 0.82 -0.29 -0.38
Cu 0.14 -3.90 -2.60
Cu 0.22 -4.46 -0.21
Cu 0.45 -1.39 -3.03
Cu 0.78 -2.45 1.25
Cu -0.97 -0.92 1.64
Cu 1.41 0.03 1.88
Cu 1.69 1.45 -1.81
Cu 0.66 2.47 -3.86
Cu 1.33 2.25 0.48
Cu 1.07 3.82 -1.79
Cu 2.25 -4.82 -1.75
Cu 2.42 -2.77 -3.32
Cu 2.56 -4.03 0.57
Cu 1.53 -2.62 -1.10
Cu 0.32 0.31 -4.85
Cu 2.94 -1.55 0.58
Cu 2.46 0.46 -3.84
Cu 3.18 0.78 0.07
Cu 4.24 1.23 -2.15
Cu 2.97 2.94 -3.32
Cu 3.25 3.11 -0.81
Cu 3.15 5.07 -2.25
Cu 3.90 -2.98 -1.27
Cu 2.92 -0.80 -1.86
Cu 5.08 3.55 -2.28


Starfish cut from magnesium oxide, Mg19O19, heated, 1.5 ps at each temperature:

temperature (K)  bonds left from before heating  pieces  outcome
300              98%                             1       bends but holds
700              96%                             1       bends but holds
1100             94%                             1       bends but holds
1600             82%                             1       rearranges
2200             69%                             1       loses its order


Wagon cut from diamond, C58H66, heated, 1.5 ps at each temperature:

| temperature (K) | bonds left from before heating | pieces | outcome |
| --- | --- | --- | --- |
| 300 | 100% | 1 | holds its shape |
| 700 | 100% | 1 | holds its shape |
| 1100 | 100% | 1 | holds its shape |
| 1600 | 100% | 1 | holds its shape |
| 2200 | 99% | 1 | holds its shape |


Windmill cut from zinc oxide, Zn14O14, heated, 1.5 ps at each temperature:

temperature (K)  bonds left from before heating  pieces  outcome
300              100%                            1       bends but holds
700              88%                             1       bends but holds
1100             80%                             1       rearranges
1600             71%                             1       rearranges
2200             61%                             1       loses its order